# Isomers (calculated, gas phase, 298.15 K)

## C5H7N3O2 (±1.9 kJ/mol)

isomer: enthalpy above the lowest of these (kJ/mol)
- CN(/C=C/C#N)C[N+](=O)[O-]: 425
- N#CCCC(=O)O/N=C\N: 198
- CC(=O)CCC(=O)N=[N+]=[N-]: 197
- CC(=O)NCC(=O)C=[N+]=[N-]: 172
- N#CCNC(=O)CC(N)=O: 6
- N#CCC(=O)NCC(N)=O: 0

## C12H22S2 (±3 kJ/mol)

- CS[C@H]1CCC[C@H]2CCCC[C@@H]2CS1: 42
- CS[C@]1(C)CCC[C@H]2[C@@H](S)CCC[C@H]21: 0

## C6H9ClO3 (±0.8 kJ/mol)

- O=C(O)CC[C@H](Cl)[C@@H]1CO1: 1
- O=C(O)CC[C@H](Cl)[C@H]1CO1: 0

## C18H20N2 (±1.3 kJ/mol)

- C(=N/c1ccnc2ccccc12)/C1C[C@H]2CCC[C@@H]2C1: 39
- C(=N\c1ccnc2ccccc12)/C1C[C@H]2CCC[C@@H]2C1: 33
- C(=N/c1ccnc2ccccc12)/[C@@H]1C[C@@H]2CCC[C@@H]2C1: 1
- C(=N/c1ccnc2ccccc12)/[C@H]1C[C@@H]2CCC[C@@H]2C1: 0